# Computed effects of one substituent (isolated molecules, 298.15 K, ±2 kJ/mol)

## Bond dissociation enthalpy

substituent: molecule | product | bond dissociation enthalpy (kJ/mol)
cyclopropyl: Fc1ccc(C2CC2)s1 | Fc1[c]cc(C2CC2)s1 + [H] | 491.7
benzyl: Fc1ccc(Cc2ccccc2)s1 | Fc1[c]cc(Cc2ccccc2)s1 + [H] | 491.8
acetoxy: CC(=O)Oc1ccc(F)s1 | CC(=O)Oc1c[c]c(F)s1 + [H] | 491.8
methoxymethyl: COCc1ccc(F)s1 | COCc1c[c]c(F)s1 + [H] | 492.5
H: 2-fluorothiophene (Fc1cccs1) | Fc1[c]ccs1 + [H] | 492.8
hydroxymethyl: OCc1ccc(F)s1 | OCc1c[c]c(F)s1 + [H] | 492.9
fluoro: Fc1ccc(F)s1 | Fc1[c]cc(F)s1 + [H] | 493.1
4-pyridyl: Fc1ccc(-c2ccncc2)s1 | Fc1[c]cc(-c2ccncc2)s1 + [H] | 493.8
methoxycarbonyl: COC(=O)c1ccc(F)s1 | COC(=O)c1c[c]c(F)s1 + [H] | 494.3
nitro: O=[N+]([O-])c1ccc(F)s1 | O=[N+]([O-])c1c[c]c(F)s1 + [H] | 495.5
cyano: N#Cc1ccc(F)s1 | N#Cc1c[c]c(F)s1 + [H] | 496.4

## Deprotonation enthalpy

substituent: molecule | product | deprotonation enthalpy (kJ/mol)
nitro: CSCSC[N+](=O)[O-] | CSCS[CH-][N+](=O)[O-] | 1439.9
formyl: CSCSCC=O | CSCS[CH-]C=O | 1459.5
carboxy: CSCSCC(=O)O | CSCS[CH-]C(=O)O | 1474.0
methylsulfonyl: CSCSCS(C)(=O)=O | CSCS[CH-]S(C)(=O)=O | 1474.9
cyano: CSCSCC#N | CSCS[CH-]C#N | 1476.2
acetyl: CSCSCC(C)=O | CSCS[CH-]C(C)=O | 1476.2
methoxycarbonyl: COC(=O)CSCSC | COC(=O)[CH-]SCSC | 1483.1
carbamoyl: CSCSCC(N)=O | CSCS[CH-]C(N)=O | 1497.9

## Hydrogenation of the C#C bond to C=C with [H][H]

substituent: molecule | product | reaction enthalpy (kJ/mol)
phenoxy: CC(=O)OCC#COc1ccccc1 | CC(=O)OCC=COc1ccccc1 | -218.1
difluoromethyl: CC(=O)OCC#CC(F)F | CC(=O)OCC=CC(F)F | -199.6
cyanomethyl: CC(=O)OCC#CCC#N | CC(=O)OCC=CCC#N | -190.2
chloromethyl: CC(=O)OCC#CCCl | CC(=O)OCC=CCCl | -185.5
H: C#CCOC(C)=O | C=CCOC(C)=O | -179.8
methoxymethyl: COCC#CCOC(C)=O | COCC=CCOC(C)=O | -179.6
aminomethyl: CC(=O)OCC#CCN | CC(=O)OCC=CCN | -176.2
allyl: C=CCC#CCOC(C)=O | C=CCC=CCOC(C)=O | -175.3
ethyl: CCC#CCOC(C)=O | CCC=CCOC(C)=O | -172.6
methyl: CC#CCOC(C)=O | CC=CCOC(C)=O | -171.9